## Reaction energies, computed (isolated molecules, 298.15 K, ±0.8 kcal/mol)

reaction: type | ΔH (kcal/mol) | Gibbs energy of reaction (kcal/mol) | log10 K
- CSc1cc2cccc(C3CC3)c2[nH]1 + ClCl = CSc1cc2ccc(Cl)c(C3CC3)c2[nH]1 + Cl: chlorination of the aromatic ring | -29.1 | -28.3 | 20.8
- CSc1cc2cccc(C=O)c2[nH]1 + OO = CS(=O)c1cc2cccc(C=O)c2[nH]1 + O: oxidation of the sulfur atom with hydrogen peroxide | -48.7 | -47.0 | 34.4
- CSc1cc2cccc(CN)c2[nH]1 + C = CN + CSc1cc2cccc(C)c2[nH]1: exchange of groups with methane | 6.8 | 4.2 | -3.1